Enthalpies of isomers, calculated (gas phase, 298.15 K)

**C12H14F3N (±0.011 eV)**

| isomer | enthalpy above the lowest of these (eV) |
| --- | --- |
| CC(C)[C@H]1N[C@@H]1c1ccc(C(F)(F)F)cc1 | 0.014 |
| CC(C)[C@H]1N[C@H]1c1ccc(C(F)(F)F)cc1 | 0.000 |

**C5H11NO3S (±0.009 eV)**

| isomer | enthalpy above the lowest of these (eV) |
| --- | --- |
| CN(/C=C/O)CS(C)(=O)=O | 0.150 |
| CN(/C=C\O)CS(C)(=O)=O | 0.000 |

**C7H8O2 (±0.008 eV)**

| isomer | enthalpy above the lowest of these (eV) |
| --- | --- |
| C#C[C@H]1C[C@H](C)OC1=O | 0.002 |
| C#C[C@H]1C[C@@H](C)OC1=O | 0.000 |

**C9H9ClOS (±0.01 eV)**

| isomer | enthalpy above the lowest of these (eV) |
| --- | --- |
| C=C[C@H](Cl)O/C=C/c1cccs1 | 0.022 |
| C=C[C@H](Cl)O/C=C\c1cccs1 | 0.000 |

**C3H8O2Si (±0.013 eV)**

| isomer | enthalpy above the lowest of these (eV) |
| --- | --- |
| CC(=O)[C@H](O)[SiH3] | 0.871 |
| CC(=O)OC[SiH3] | 0.550 |
| C[C@H]([SiH3])C(=O)O | 0.000 |

**C9H10O3 (±0.02 eV)**

| isomer | enthalpy above the lowest of these (eV) |
| --- | --- |
| CC#C[C@H]1COC(=O)[C@@H]1[C@H]1CO1 | 3.320 |
| C#C[C@H](C=C)OC(=O)CC(C)=O | 3.106 |
| CC#CCC(=O)/C=C/CC(=O)O | 2.350 |
| CC(=O)Oc1cocc1C1CC1 | 2.213 |
| C=C/C=C(\C(=C)C)C(=O)C(=O)O | 1.917 |
| CC(=O)O/C=C\Cc1ccco1 | 1.681 |
| CCOC(=O)/C=C/c1ccco1 | 1.442 |
| CC(=O)[C@H](O)Oc1ccccc1 | 1.011 |
| CC(=O)OCOc1ccccc1 | 0.739 |
| COC(=O)OCc1ccccc1 | 0.558 |
| CCOc1ccc(C(=O)O)cc1 | 0.292 |
| O=C(O)CCc1cccc(O)c1 | 0.000 |